## Computed conformers (gas phase, atoms numbered as in the SMILES, hydrogens last, ±0.1 kcal/mol)

### COC(=O)ONc1cc2sccc2cn1

conformer  shape                                                                  relative energy (kcal/mol)
1          C1-O2-C3-O4 -1°; O2-C3-O5-N6 175°; C3-O5-N6-C7 -82°; O5-N6-C7-C8 -27°  0.00
2          C1-O2-C3-O4 0°; O2-C3-O5-N6 -175°; C3-O5-N6-C7 -109°; O5-N6-C7-C8 37°  1.60
3          C1-O2-C3-O4 1°; O2-C3-O5-N6 -171°; C3-O5-N6-C7 155°; O5-N6-C7-C8 -34°  1.82

### COC(=O)ONc1cnnnc1Cn1ncnn1

conformer  shape                                                                                                                          relative energy (kcal/mol)
1          C1-O2-C3-O4 0°; O2-C3-O5-N6 -177°; C3-O5-N6-C7 86°; O5-N6-C7-C8 10°; N11-C12-C13-N14 -107°; hydrogen bond N6-H···N15 2.02 Å    0.00
2          C1-O2-C3-O4 -1°; O2-C3-O5-N6 176°; C3-O5-N6-C7 -86°; O5-N6-C7-C8 -10°; N11-C12-C13-N14 108°; hydrogen bond N6-H···N15 2.02 Å   0.00
3          C1-O2-C3-O4 -1°; O2-C3-O5-N6 174°; C3-O5-N6-C7 152°; O5-N6-C7-C8 8°; N11-C12-C13-N14 -104°; hydrogen bond N6-H···N18 2.08 Å    1.26
4          C1-O2-C3-O4 1°; O2-C3-O5-N6 -174°; C3-O5-N6-C7 -171°; O5-N6-C7-C8 -12°; N11-C12-C13-N14 105°; hydrogen bond N6-H···N18 2.06 Å  1.36
5          C1-O2-C3-O4 2°; O2-C3-O5-N6 -174°; C3-O5-N6-C7 154°; O5-N6-C7-C8 -15°; N11-C12-C13-N14 106°; hydrogen bond N6-H···N18 2.03 Å   1.42

### COC(=O)Oc1[nH]ccc1/C=C/c1cccc(C(=O)O)c1

conformer  shape                                                                                                                          relative energy (kcal/mol)
1          C1-O2-C3-O4 0°; O2-C3-O5-C6 -179°; C3-O5-C6-N7 -5°; C9-C10-C11-C12 0°; C11-C12-C13-C14 -2°; hydrogen bond N7-H···O4 2.04 Å     0.00
2          C1-O2-C3-O4 0°; O2-C3-O5-C6 179°; C3-O5-C6-N7 10°; C9-C10-C11-C12 -1°; C11-C12-C13-C14 175°; hydrogen bond N7-H···O4 2.05 Å    0.06
3          C1-O2-C3-O4 0°; O2-C3-O5-C6 -179°; C3-O5-C6-N7 -2°; C9-C10-C11-C12 -176°; C11-C12-C13-C14 12°; hydrogen bond N7-H···O4 2.03 Å  0.76
4          C1-O2-C3-O4 0°; O2-C3-O5-C6 180°; C3-O5-C6-N7 4°; C9-C10-C11-C12 179°; C11-C12-C13-C14 -176°; hydrogen bond N7-H···O4 2.03 Å   0.79

### COC(=O)Oc1c(O)ccc2nc(OC)nnc12

conformer  shape                                                                                                                         relative energy (kcal/mol)
1          C1-O2-C3-O4 2°; O2-C3-O5-C6 171°; C3-O5-C6-C7 118°; C6-C7-O8-H22 3°; N12-C13-O14-C15 0°                                       0.00
2          C1-O2-C3-O4 1°; O2-C3-O5-C6 170°; C3-O5-C6-C7 118°; C6-C7-O8-H22 3°; N12-C13-O14-C15 180°                                     0.92
3          C1-O2-C3-O4 0°; O2-C3-O5-C6 -172°; C3-O5-C6-C7 -57°; C6-C7-O8-H22 38°; N12-C13-O14-C15 1°; hydrogen bond O8-H···O4 1.81 Å     0.93
4          C1-O2-C3-O4 8°; O2-C3-O5-C6 18°; C3-O5-C6-C7 -126°; C6-C7-O8-H22 -3°; N12-C13-O14-C15 -1°                                     1.53
5          C1-O2-C3-O4 1°; O2-C3-O5-C6 -171°; C3-O5-C6-C7 -56°; C6-C7-O8-H22 37°; N12-C13-O14-C15 -179°; hydrogen bond O8-H···O4 1.80 Å  1.79